Enthalpies of isomers (computed, gas phase, 298.15 K):

C5H6F3NO4 (±0.6 kcal/mol):

isomer	ΔH relative to the lowest isomer listed (kcal/mol)
O=C(O)COC(=O)NCC(F)(F)F	0.0
NC(=O)COC(=O)COC(F)(F)F	13.5
NCC(=O)OC(=O)COC(F)(F)F	24.0
O=N[C@H](COC(F)(F)F)CC(=O)O	64.8
O=C(CCO)O/N=C\OC(F)(F)F	65.9
CC(=O)O[C@H](COC(F)(F)F)N=O	73.4
COC(=O)C[C@H](N=O)OC(F)(F)F	75.9
O=CC[C@H](C[N+](=O)[O-])OC(F)(F)F	93.9

C6H13FN4Si (±0.5 kcal/mol):

isomer	ΔH relative to the lowest isomer listed (kcal/mol)
C[Si](C)(C)CNc1nnc(F)[nH]1	0.0
C[Si](C)(C)[C@H](N)n1ncc(F)n1	5.3

C8H12N2O2 (±0.5 kcal/mol):

isomer	ΔH relative to the lowest isomer listed (kcal/mol)
NC(=O)[C@H]1C=CCC[C@@H]1C(N)=O	0.0
CC(=O)N[C@H]1CCC=C1C(N)=O	3.3
CC(=O)N/C(=C\C(N)=O)C1CC1	21.9
CN(C)[C@@H]1C=C[C@H]([N+](=O)[O-])C=C1	116.4

C10H20N2O (±0.2 kcal/mol):

isomer	ΔH relative to the lowest isomer listed (kcal/mol)
CC(=O)N/C=C\N(C)CC(C)(C)C	0.0
CC(=O)N/C=C/N(C)CC(C)(C)C	1.0

C5H8Br2O (±0.18 kcal/mol):

isomer	ΔH relative to the lowest isomer listed (kcal/mol)
Br[C@H]1CCC[C@H](Br)O1	0.0
Br[C@H]1CCC[C@@H](Br)O1	3.5

C6H8N2O4 (±0.2 kcal/mol):

isomer	ΔH relative to the lowest isomer listed (kcal/mol)
NC(=O)/C=N/C(=O)CCC(=O)O	0.0
NC(=O)/C=N\C(=O)CCC(=O)O	2.1

C8H12N4O2S (±0.2 kcal/mol):

isomer	ΔH relative to the lowest isomer listed (kcal/mol)
OCC/C(=N\O)[C@H]1Cc2nnsc2CN1	0.0
OCC/C(=N/O)[C@H]1Cc2nnsc2CN1	1.8

C16H25N3O4S (±1 kcal/mol):

isomer	ΔH relative to the lowest isomer listed (kcal/mol)
CO[C@]1(NC(=O)c2ccc(S(C)(=O)=O)c(N(C)C)c2)CCCCN1	0.0
C=C[C@H](C)c1ncc(C(C)=O)cc1[C@@H](NC)[C@@](O)(CN)S(C)(=O)=O	10.0
C=Cc1nonc1OC[C@]1(S(N)(=O)=O)C[C@@H](C=C)CCCC[C@H]1C	74.1